**Computed reaction energies (isolated molecules, 298.15 K, from a machine-learned potential, ±0.03 eV)**

| reaction | type | heat of reaction (eV) | ΔG (eV) |
| --- | --- | --- | --- |
| C=Cc1cccnc1C + [H][H] → CCc1cccnc1C | hydrogenation of the C=C bond | -1.243 | -0.871 |
| C=Cc1cccnc1C + C=CC=C → Cc1ncccc1C1CC=CCC1 | Diels-Alder reaction with 1,3-butadiene | -1.618 | -0.974 |
| C=Cc1cccnc1C + O → Cc1ncccc1CCO | addition of water to the C=C bond | -0.332 | 0.153 |
| C=Cc1cccnc1C + ClCl → C=Cc1cc(Cl)cnc1C + Cl | chlorination of the aromatic ring | -1.243 | -1.225 |
| C=Cc1cccnc1C + C → C=C + Cc1cccnc1C | exchange of groups with methane | 0.250 | 0.201 |
| C=Cc1cccnc1C + Br → Cc1ncccc1C(C)Br | addition of hydrogen bromide to the C=C bond | -0.717 | -0.241 |
| C=Cc1cccnc1C + ClCl → C=Cc1cccnc1CCl + Cl | chlorination of a saturated carbon | -1.164 | -1.135 |
| C=Cc1cccnc1C + Cl → Cc1ncccc1CCCl | addition of hydrogen chloride to the C=C bond | -0.569 | -0.121 |
| C=Cc1cccnc1C#N + O[N+](=O)[O-] → C=Cc1ccc([N+](=O)[O-])nc1C#N + O | nitration of the aromatic ring with nitric acid | -1.141 | -1.082 |
| C=Cc1cccnc1C#N + [H][H] → CCc1cccnc1C#N | hydrogenation of the C=C bond | -1.283 | -0.908 |
| C=Cc1cccnc1C#N + O → N#Cc1ncccc1CCO | addition of water to the C=C bond | -0.362 | 0.122 |
| C=Cc1cccnc1C#N + C → C#N + C=Cc1cccnc1C | exchange of groups with methane | 0.244 | 0.228 |
| C=Cc1cccnc1C#N + O → CC(O)c1cccnc1C#N | addition of water to the C=C bond | -0.449 | 0.044 |
| C=Cc1cccnc1C#N + BrBr → N#Cc1ncccc1C(Br)CBr | addition of bromine to the C=C bond | -1.095 | -0.587 |
| C=Cc1cccnc1C#N + C=CC=C → N#Cc1ncccc1C1CC=CCC1 | Diels-Alder reaction with 1,3-butadiene | -1.667 | -0.997 |
| C=Cc1cccnc1C#N + Cl → N#Cc1ncccc1CCCl | addition of hydrogen chloride to the C=C bond | -0.604 | -0.131 |
| C=Cc1cccnc1C(C)=O + BrBr → CC(=O)c1ncccc1C(Br)CBr | addition of bromine to the C=C bond | -1.149 | -0.637 |
| C=Cc1cccnc1C(C)=O + [H][H] → CCc1cccnc1C(C)=O | hydrogenation of the C=C bond | -1.284 | -0.907 |
| C=Cc1cccnc1C(C)=O + NO → C=Cc1cccnc1C(C)=NO + O | oxime formation | -0.473 | -0.414 |
| C=Cc1cccnc1C(C)=O + C → C=C + CC(=O)c1ncccc1C | exchange of groups with methane | 0.223 | 0.181 |
| C=Cc1cccnc1C(C)=O + CO → C=Cc1cccnc1C(C)(O)OC | addition of methanol to the carbonyl group | -0.468 | 0.122 |
| C=Cc1cccnc1C(C)=O + O → C=Cc1cccnc1C(C)(O)O | hydration of the carbonyl group | -0.275 | 0.252 |
| C=Cc1cccnc1C(C)=O + Br → CC(=O)c1ncccc1CCBr | addition of hydrogen bromide to the C=C bond | -0.747 | -0.270 |
| C=Cc1cccnc1C(C)=O + ClCl → C=Cc1cccnc1C(=O)CCl + Cl | chlorination of a saturated carbon | -1.071 | -1.039 |